## Isomers, calculated (isolated molecules, 298.15 K, ±0.01 eV)

### C11H9NO2S

isomer                     enthalpy above the lowest of these (eV)
O=C(Cc1cccs1)/N=C/c1ccco1  0.000
O=C(Cc1cccs1)/N=C\c1ccco1  0.020

### C9H18N2O2

isomer                              enthalpy above the lowest of these (eV)
CC(C)(C)[C@@H](N)C(=O)NC[C@H]1CO1   0.000
CC(C)(C)[C@@H](N)C(=O)NC[C@@H]1CO1  0.013